## Geometry, computed (gas phase, Å, at the energy minimum)

30
C10H12N4O4
N -2.273 1.387 -0.894
N -3.435 2.022 -0.763
C -1.202 3.262 0.110
C 1.542 -2.750 -0.147
H -0.280 -2.788 -1.509
H -0.805 -0.342 -1.682
C -1.169 1.988 -0.470
H -4.380 3.710 -0.112
O -0.867 0.138 1.680
H 1.901 -3.680 0.283
H 2.153 0.294 1.568
C 0.052 -1.225 0.055
H -0.566 -3.300 0.167
C 0.035 -2.663 -0.477
H 0.976 -0.384 -1.665
C 1.367 -1.557 0.816
C 0.084 -0.189 -1.072
O 3.084 -0.162 -0.230
H -0.295 3.737 0.455
H 2.670 0.676 -0.467
O -2.072 -1.540 1.016
C 2.500 -0.568 0.993
N -1.066 -0.858 0.989
C 0.127 1.257 -0.631
O 1.165 1.862 -0.444
N -2.349 3.899 0.249
H 1.075 -1.923 1.803
C -3.418 3.228 -0.205
H 3.279 -1.061 1.576
H 2.168 -2.470 -0.992
SMILES: O=C(C[C@@]1([N+](=O)[O-])CC[C@H]1CO)c1cncnn1

27
C9H14O4
O 0.612 1.876 1.402
H -1.761 1.007 -2.587
H -3.308 -0.462 -1.144
O 2.266 0.891 2.560
C 1.456 -0.258 0.676
H 1.214 2.002 3.961
H -3.196 -1.772 -2.319
O 0.715 -2.027 2.199
H 2.468 -0.649 0.688
C -2.725 -1.336 -1.440
H -1.745 -0.302 -3.765
H -0.726 -1.821 -2.050
H 1.324 -0.680 -1.428
H -0.225 0.351 -3.160
C 0.868 -0.006 -0.703
H -2.765 -2.061 -0.630
C 0.517 -1.322 1.255
C 1.384 0.964 1.565
H 2.962 1.764 4.236
H 2.387 2.918 2.998
O -0.614 -1.363 0.525
H 0.998 1.020 -1.035
C -1.246 0.091 -2.881
C 2.197 1.973 3.499
H -1.162 0.498 -0.148
C -0.606 -0.364 -0.524
C -1.290 -0.932 -1.751
SMILES: COC(=O)[C@@H]1C[C@@H](C(C)C)OC1=O

27
C9H14O4
C -2.453 3.828 -1.629
H 1.170 -4.126 1.063
H 1.067 -0.464 1.750
O -1.720 3.144 -0.603
H 1.607 0.901 -0.170
C 0.555 -0.738 0.821
C -0.523 1.279 0.168
C 0.824 -3.155 1.415
O -1.212 1.562 -2.115
C 1.053 -2.090 0.351
H 0.477 -2.347 -0.543
H 0.492 -0.003 -1.209
H 2.901 -2.966 -0.339
H 3.119 -1.687 0.850
C 0.649 0.389 -0.204
H -2.819 4.736 -1.165
H -1.803 4.055 -2.468
H -0.272 2.006 0.942
H 2.708 -1.283 -0.821
C 2.530 -1.995 -0.016
C -1.511 0.292 0.790
O -0.854 -0.835 1.130
O -2.682 0.447 0.968
C -1.174 1.991 -0.991
H 1.380 -2.911 2.322
H -3.278 3.208 -1.969
H -0.230 -3.236 1.673
SMILES: COC(=O)[C@@H]1C[C@H](C(C)C)OC1=O

38
C10H14FN11O2
H -4.071 -0.986 1.207
C 2.372 0.108 2.820
O -2.627 -1.643 -3.437
N 0.302 0.418 1.594
N -0.740 -0.047 0.881
H 2.327 -0.225 3.859
H -0.304 -1.232 -3.795
H -1.891 -2.852 -0.098
H 2.304 1.199 2.814
C 0.402 1.265 -1.820
N -3.713 -0.349 0.509
C -2.608 -0.098 -1.626
N 2.051 0.059 -0.989
C 1.185 -0.430 2.079
N 1.295 3.438 -0.107
C -0.830 -1.365 0.695
N -1.846 -1.848 -0.063
C -1.989 -0.850 -2.779
C 1.027 -1.817 1.868
H 3.719 -0.017 1.308
H -1.961 0.666 -1.210
N 1.495 1.299 -1.020
H 0.330 3.432 -0.383
H 1.579 4.100 0.593
N 3.587 -0.436 2.222
H -3.678 -1.810 -0.952
F -0.350 2.324 -2.041
C -3.003 -1.074 -0.519
N 1.322 -0.720 -1.721
O 3.083 2.131 0.405
H -3.516 0.373 -1.997
N -0.665 -0.600 -3.096
H 1.754 -2.512 2.268
C 2.039 2.315 -0.155
N 0.018 -2.300 1.192
H 4.390 -0.185 2.781
C 0.280 -0.017 -2.259
H -3.072 0.285 0.971
SMILES: NCc1cnc(N[C@@H](N)CC(=O)Nc2nnn(C(N)=O)c2F)nn1

19
C7H10N2
H -1.178 1.472 2.266
C -0.915 -0.581 2.541
C -0.950 -0.438 -1.528
N 0.683 1.545 -0.080
H 0.845 0.049 -2.720
H -1.216 0.606 -1.480
H 0.277 -1.852 -0.357
H 2.153 -0.063 0.003
C 1.086 0.130 -0.003
H -1.510 0.483 0.849
H 1.292 1.063 1.968
H 1.499 2.145 -0.073
N -0.948 -1.529 3.202
C -0.838 0.610 1.693
C 0.285 -0.857 -0.783
H 0.335 -1.699 -2.843
C 0.302 -0.777 -2.284
H -1.772 -1.137 -1.565
C 0.571 0.829 1.195
SMILES: N#CC[C@@H]1N[C@@H]1C1CC1

19
C7H10N2
C -0.265 -0.091 -0.390
C -1.106 1.057 0.052
H -2.412 -0.225 1.284
C 2.170 -0.796 -1.044
H 3.036 -1.168 -0.496
C 1.585 -1.914 -1.782
H -0.421 0.946 2.148
H 0.248 -1.937 0.325
N 0.238 -0.983 0.672
H -3.178 1.364 0.803
H -0.587 -0.583 -1.302
H 2.529 -0.055 -1.760
H -1.237 1.827 -0.697
C 1.179 -0.160 -0.092
C -1.058 1.508 1.482
N 1.081 -2.800 -2.327
H -1.132 2.566 1.677
C -2.274 0.796 0.959
H 1.604 0.649 0.489
SMILES: N#CC[C@@H]1N[C@H]1C1CC1